## Electron affinities of radicals, computed (isolated molecules, 298.15 K, ±0.02 eV)

radical,anion,electron affinity (eV)
O=C[CH]OC(=O)NCO,O=C[CH-]OC(=O)NCO,2.465
O=CCOC(=O)[N]CO,O=CCOC(=O)[N-]CO,3.305
[O]CNC(=O)OCC=O,O=CCOC(=O)NC[O-],2.737
O=C[CH]OC(=O)NCS,O=C[CH-]OC(=O)NCS,2.190
O=CCOC(=O)[N]CS,O=CCOC(=O)[N-]CS,3.390
O=CCOC(=O)NC[S],O=CCOC(=O)NC[S-],2.734
[C]#CCCOC(=O)O,[C-]#CCCOC(=O)O,3.168
C#CCCOC([O])=O,C#CCCOC(=O)[O-],3.871
C=CCCOC([O])=O,C=CCCOC(=O)[O-],3.735
CC#CCOC([O])=O,CC#CCOC(=O)[O-],3.767
[CH2]C(=O)CCOC(=O)O,[CH2-]C(=O)CCOC(=O)O,2.167
CC(=O)CCOC([O])=O,CC(=O)CCOC(=O)[O-],3.985